Computed conformers (isolated molecules, atoms numbered as in the SMILES, hydrogens last, machine-learned potential, ±0.1 kcal/mol)

OCc1ccnc(-c2ccccc2)n1

conformer  shape                                                                               energy above the lowest (kcal/mol)
1          H15-O1-C2-C3 1°; O1-C2-C3-C4 179°; N6-C7-C8-C9 0°; hydrogen bond O1-H···N14 1.99 Å  0.00
2          H15-O1-C2-C3 -179°; O1-C2-C3-C4 0°; N6-C7-C8-C9 -179°                               1.38

O=C(O)[C@@H]1CC[C@@H](c2ccco2)C1=O

conformer  shape                                                                                    energy above the lowest (kcal/mol)
1          O1-C2-O3-H15 171°; O1-C2-C4-C5 -23°; C6-C7-C8-C9 -125°; hydrogen bond O3-H···O14 1.85 Å  0.00
2          O1-C2-O3-H15 171°; O1-C2-C4-C5 -20°; C6-C7-C8-C9 127°; hydrogen bond O3-H···O14 1.86 Å   0.55
3          O1-C2-O3-H15 3°; O1-C2-C4-C5 32°; C6-C7-C8-C9 -128°                                      0.74
4          O1-C2-O3-H15 -2°; O1-C2-C4-C5 -123°; C6-C7-C8-C9 -128°                                   1.54
5          O1-C2-O3-H15 -2°; O1-C2-C4-C5 -120°; C6-C7-C8-C9 124°                                    1.75

N#C[C@@H]1CC[C@H](CC(O)O)[C@@H]1NCc1nn[nH]n1

conformer  shape                                                                                                                             energy above the lowest (kcal/mol)
1          C5-C6-C7-C8 159°; C6-C7-C8-O9 172°; C7-C8-O9-H28 -172°; C7-C8-O10-H29 32°; C6-C11-N12-C13 173°; hydrogen bond O10-H···N12 1.90 Å  0.00
2          C5-C6-C7-C8 88°; C6-C7-C8-O9 -75°; C7-C8-O9-H28 177°; C7-C8-O10-H29 56°; C6-C11-N12-C13 65°                                       1.02
3          C5-C6-C7-C8 64°; C6-C7-C8-O9 -177°; C7-C8-O9-H28 179°; C7-C8-O10-H29 58°; C6-C11-N12-C13 173°                                     1.04
4          C5-C6-C7-C8 179°; C6-C7-C8-O9 63°; C7-C8-O9-H28 24°; C7-C8-O10-H29 -170°; C6-C11-N12-C13 166°; hydrogen bond O9-H···N12 2.07 Å    1.39
5          C5-C6-C7-C8 173°; C6-C7-C8-O9 180°; C7-C8-O9-H28 -171°; C7-C8-O10-H29 28°; C6-C11-N12-C13 -68°; hydrogen bond O10-H···N12 2.05 Å  2.09

N#C[C@@H]1CC[C@H](CC(O)O)[C@H]1NCc1nn[nH]n1

conformer  shape                                                                                                                          energy above the lowest (kcal/mol)
1          C5-C6-C7-C8 167°; C6-C7-C8-O9 70°; C7-C8-O9-H28 -51°; C7-C8-O10-H29 169°; C6-C11-N12-C13 87°; hydrogen bond O9-H···N12 1.83 Å  0.00
2          C5-C6-C7-C8 146°; C6-C7-C8-O9 49°; C7-C8-O9-H28 25°; C7-C8-O10-H29 -174°; C6-C11-N12-C13 79°; hydrogen bond O9-H···N12 1.94 Å  1.20
3          C5-C6-C7-C8 67°; C6-C7-C8-O9 59°; C7-C8-O9-H28 177°; C7-C8-O10-H29 -53°; C6-C11-N12-C13 -159°                                  2.05
4          C5-C6-C7-C8 71°; C6-C7-C8-O9 -177°; C7-C8-O9-H28 180°; C7-C8-O10-H29 57°; C6-C11-N12-C13 -175°                                 3.34
5          C5-C6-C7-C8 65°; C6-C7-C8-O9 59°; C7-C8-O9-H28 61°; C7-C8-O10-H29 178°; C6-C11-N12-C13 -158°                                   3.39